Vibrations of NCc1cnccc1CC[C@H]1SCO[C@H]2CSCC[C@H]12, C15H22N2OS2 (calculated, isolated molecules, harmonic)

Harmonic vibrations (cm^-1): 14, 26, 36, 57, 76, 86, 117, 129, 169, 173, 202, 236, 249, 268, 279, 299, 311, 327, 357, 377, 391, 402, 405, 458, 486, 504, 517, 549, 597, 625, 645, 695, 702, 761, 767, 785, 793, 807, 812, 850, 863, 868, 875, 910, 952, 962, 973, 995, 999, 1008, 1024, 1033, 1047, 1055, 1072, 1078, 1093, 1095, 1112, 1150, 1152, 1164, 1170, 1204, 1212, 1223, 1246, 1256, 1260, 1264, 1267, 1273, 1289, 1306, 1315, 1323, 1338, 1342, 1345, 1352, 1355, 1361, 1387, 1397, 1416, 1422, 1449, 1468, 1474, 1482, 1485, 1499, 1503, 1529, 1530, 1610, 1642, 1652, 2995, 3003, 3015, 3020, 3022, 3027, 3037, 3038, 3038, 3048, 3071, 3083, 3086, 3102, 3109, 3119, 3120, 3144, 3167, 3184, 3486, 3574
Zero-point energy: 939 kJ/mol
Entropy at 298.15 K (vibrations below 60 cm^-1 counted as 60): 593.3 J/(mol K)
Rotational constants (GHz): 0.563, 0.140, 0.122